## Geometry (computed, isolated molecules, Å, at the energy minimum)

30
C11H16NOP
C 0.575 1.092 1.131
C -2.795 -2.619 0.536
H -2.352 -1.839 4.190
H -0.268 2.813 0.854
C 0.425 0.896 -1.378
C 0.974 0.976 -2.647
C 0.105 -0.299 1.435
C 3.094 1.582 -1.689
H 0.362 0.774 -3.516
C -1.166 -0.656 1.633
H -3.380 -3.073 3.458
C 2.320 1.317 -2.818
H -2.239 -2.666 -0.399
H 2.386 0.912 -4.805
H 1.349 1.354 1.863
C 1.196 1.165 -0.245
H -1.939 0.107 1.599
N 2.856 1.454 -4.099
P -1.622 -2.384 1.935
C -2.858 -2.134 3.273
H 3.146 1.720 0.446
H 4.135 1.855 -1.806
C 2.531 1.507 -0.420
O -0.527 1.981 1.257
H 0.890 -1.049 1.467
H -3.324 -3.563 0.665
H -3.524 -1.809 0.477
H -3.590 -1.369 3.009
H -0.615 0.623 -1.257
H 3.854 1.331 -4.147

Structure: CP(C)/C=C/[C@H](O)c1ccc(N)cc1

46
C16H24N2O3S
C 2.503 -0.942 3.019
H 0.063 -0.279 2.891
H -2.802 -2.594 -0.333
C 0.685 3.694 -2.108
C 1.475 0.797 0.666
H -1.977 -1.274 2.003
C 0.173 0.008 0.809
O -3.548 0.823 -1.757
H -2.069 -0.383 -0.175
H 0.325 -0.126 -1.217
H 1.268 -2.654 2.685
H 1.448 4.446 -1.972
H 1.633 2.828 -3.832
C -0.400 3.644 -1.241
H 1.274 1.703 0.090
C -1.262 1.765 -2.453
H -1.055 -2.365 3.006
N -1.671 -0.825 -2.157
H -1.357 -3.136 -1.184
C -1.403 -1.043 -0.744
C 3.055 0.306 2.352
C -0.183 1.809 -3.334
H -0.124 1.096 -4.144
H -0.651 0.725 0.957
C -1.073 -2.931 0.935
C 0.163 -0.930 2.018
C 1.477 -1.706 2.184
H 3.353 -1.591 3.250
H -0.052 -3.256 0.741
O 2.057 1.200 1.886
H 3.657 0.873 3.061
N -0.010 -0.704 -0.456
H -1.888 -1.626 -2.731
H 1.891 -1.961 1.204
H -0.483 4.356 -0.433
H 3.699 0.023 1.511
C 0.792 2.780 -3.155
H -1.614 -3.808 1.292
C -1.056 -1.864 2.035
H 2.045 -0.666 3.971
C -1.716 -2.488 -0.380
O -2.730 0.290 -4.042
C -1.384 2.674 -1.410
H 2.187 0.188 0.098
S -2.480 0.506 -2.653
H -2.240 2.617 -0.754

Structure: O=S(=O)(N[C@H]1CCC[C@H]2CCCOC[C@H]2N1)c1ccccc1

46
C16H24N2O3S
H -2.376 -1.297 -1.467
C 2.514 -0.292 2.866
H 1.392 1.696 0.882
C -2.471 -0.192 -3.298
S 2.675 -0.088 1.119
C -2.750 0.744 -0.983
C -0.358 0.031 -4.699
C -1.611 0.717 -4.176
N 1.345 0.717 0.633
H 1.679 -2.257 2.704
C 0.288 -1.033 -2.663
C 2.180 -0.552 5.599
C 1.787 -1.583 4.753
H 3.069 1.399 5.740
H -1.335 1.636 -3.654
H -2.487 -1.182 -3.761
O 2.590 -1.392 0.539
H -0.642 -0.923 -5.163
C 0.015 0.066 0.775
O 3.784 0.776 0.883
H 0.495 -1.541 -0.308
H -3.505 0.160 -3.317
H -3.827 0.615 -1.112
O 0.650 -0.190 -3.737
H -2.633 -0.240 0.940
C 2.750 0.607 5.078
H -3.133 1.440 0.996
H 2.050 -0.654 6.667
H 1.357 -2.486 5.161
C -0.526 -0.299 -1.595
H 0.116 0.648 -5.462
H -0.241 -1.923 -3.029
N -0.267 -0.876 -0.270
C -2.045 -0.319 -1.827
H -0.155 0.732 -1.633
C 2.920 0.742 3.706
H -0.976 1.605 1.860
H -0.726 1.988 0.168
H 0.001 -0.495 1.714
C -1.019 1.187 0.853
C 1.955 -1.458 3.378
H 3.382 1.623 3.285
H -2.194 1.016 -5.050
C -2.442 0.747 0.516
H 1.233 -1.352 -2.223
H -2.509 1.734 -1.388

Structure: O=S(=O)(N[C@H]1CCC[C@H]2CCCOC[C@@H]2N1)c1ccccc1

22
C10H10OS
H 3.593 -3.776 0.873
H 1.459 3.181 -2.345
C -1.451 1.117 0.787
C -1.312 -0.389 0.966
C 0.294 2.359 -0.647
H -0.941 1.603 1.622
S -1.529 1.210 -2.011
C 2.602 -3.402 0.939
H -0.303 -2.682 2.090
C 0.081 -0.962 0.855
H 0.475 -0.725 -0.136
O -2.277 -1.081 1.202
C 1.471 -2.994 1.016
H -0.309 2.072 -3.939
H 0.881 2.718 0.185
H 0.728 -0.435 1.561
C 0.112 -2.464 1.107
C -0.296 2.040 -2.863
H -0.531 -2.968 0.386
C -0.842 1.616 -0.485
H -2.512 1.354 0.851
C 0.608 2.607 -2.013

Structure: C#CCCC(=O)Cc1cccs1

28
C11H13NO3
H 0.131 1.781 1.356
H -1.324 3.437 0.260
C -2.284 2.001 -1.015
H -3.041 0.329 -2.129
C -2.342 0.651 -1.369
C 2.637 -0.254 -0.062
H 3.749 0.683 1.237
C 0.331 -0.870 0.861
H 3.458 -0.632 -0.678
C -0.560 1.458 0.586
N -3.073 2.944 -1.679
H -3.921 2.566 -2.069
O -1.383 -2.469 1.580
H 1.170 -1.446 -1.025
C 1.526 -1.276 -0.006
H -1.601 -1.320 -1.026
C -1.381 2.395 -0.028
C -0.271 -2.220 1.218
H 2.569 -2.465 1.480
O 3.080 -0.001 1.265
C 1.912 -2.608 0.623
O 0.674 -3.184 1.074
C -1.518 -0.276 -0.750
H -3.263 3.773 -1.140
C -0.611 0.112 0.236
H 2.362 -3.308 -0.076
H 0.721 -0.459 1.798
H 2.253 0.660 -0.524

Structure: Nc1ccc([C@H]2C(=O)OC[C@@H]2CO)cc1

22
C6H5N9O2
O 0.545 -4.993 1.058
N -0.631 3.355 -1.812
H -0.046 -5.061 -1.405
H -0.938 5.215 -2.620
C 0.125 -0.433 0.420
C 0.309 -4.061 0.323
N 0.406 -0.111 1.681
N -0.088 1.918 0.050
N -0.185 4.273 0.182
C 0.652 -1.154 2.476
H -0.181 -3.321 -1.521
C 0.344 -2.625 0.825
N -0.447 5.252 -0.645
N 0.079 -1.667 -0.064
N -0.005 -4.152 -0.985
C -0.303 3.138 -0.548
O -0.437 0.489 -1.710
H 0.149 1.931 1.031
C -0.169 0.695 -0.554
H 0.884 -0.939 3.510
N -0.703 4.682 -1.800
N 0.637 -2.430 2.108

Structure: NC(=O)c1ncnc(C(=O)Nc2nn[nH]n2)n1